Molecules relaxed and distorted: calculated positions (Å); atoms in the order of the SMILES, hydrogens last

Cc1ccc([C@@H]2N[C@H]2c2ccc(Cl)cc2)cc1

Relaxed:
{"atoms": ["C", "C", "C", "C", "C", "C", "N", "C", "C", "C", "C", "C", "Cl", "C", "C", "C", "C", "H", "H", "H", "H", "H", "H", "H", "H", "H", "H", "H", "H", "H", "H"],
 "positions": [[-1.848, 2.819, -4.303], [-1.232, 1.909, -3.279], [0.113, 2.024, -2.932], [0.68, 1.194, -1.973], [-0.082, 0.223, -1.326], [0.555, -0.65, -0.312], [0.144, -2.05, -0.151], [-0.189, -1.091, 0.905], [0.498, -1.254, 2.21], [1.609, -2.087, 2.337], [2.272, -2.202, 3.551], [1.814, -1.48, 4.646], [2.637, -1.621, 6.164], [0.705, -0.652, 4.546], [0.054, -0.544, 3.323], [-1.43, 0.106, -1.671], [-1.992, 0.935, -2.631], [-2.685, 2.334, -4.805], [-1.119, 3.109, -5.057], [-2.224, 3.73, -3.837], [0.728, 2.767, -3.425], [1.729, 1.295, -1.727], [1.623, -0.509, -0.195], [-0.669, -2.23, -0.729], [-1.214, -0.745, 0.964], [1.939, -2.654, 1.478], [3.132, -2.848, 3.655], [0.361, -0.105, 5.411], [-0.812, 0.101, 3.239], [-2.056, -0.639, -1.191], [-3.037, 0.821, -2.886]]}

30.6 kcal/mol higher:
{"atoms": ["C", "C", "C", "C", "C", "C", "N", "C", "C", "C", "C", "C", "Cl", "C", "C", "C", "C", "H", "H", "H", "H", "H", "H", "H", "H", "H", "H", "H", "H", "H", "H"],
 "positions": [[-1.835, 2.795, -4.285], [-1.228, 1.889, -3.245], [0.108, 2.006, -2.925], [0.684, 1.182, -1.934], [-0.033, 0.244, -1.357], [0.604, -0.695, -0.335], [0.128, -2.082, -0.192], [-0.192, -1.058, 0.953], [0.516, -1.289, 2.213], [1.634, -2.126, 2.339], [2.264, -2.173, 3.54], [1.82, -1.45, 4.665], [2.648, -1.584, 6.149], [0.643, -0.641, 4.548], [0.078, -0.522, 3.34], [-1.42, 0.099, -1.728], [-2.017, 0.98, -2.621], [-2.702, 2.282, -4.805], [-1.131, 3.095, -5.086], [-2.252, 3.749, -3.863], [0.686, 2.682, -3.426], [1.745, 1.363, -1.69], [1.622, -0.545, -0.193], [-0.667, -2.266, -0.702], [-1.179, -0.768, 0.935], [1.968, -2.627, 1.448], [3.144, -2.8, 3.658], [0.443, -0.107, 5.402], [-0.891, 0.101, 3.274], [-2.033, -0.574, -1.187], [-3.077, 0.786, -2.968]]}

C[S@@](=O)[C@H](C=O)CC(=O)O

Relaxed:
{"atoms": ["C", "S", "O", "C", "C", "O", "C", "C", "O", "O", "H", "H", "H", "H", "H", "H", "H", "H"],
 "positions": [[1.121, -1.705, -1.343], [-0.489, -1.937, -0.585], [-0.251, -2.641, 0.695], [-0.825, -0.186, -0.125], [-1.049, 0.629, -1.373], [-0.2, 1.34, -1.854], [0.241, 0.37, 0.788], [-0.268, 1.589, 1.508], [-1.37, 2.058, 1.387], [0.668, 2.111, 2.317], [1.829, -1.397, -0.578], [1.061, -0.97, -2.144], [1.407, -2.675, -1.741], [-1.776, -0.276, 0.405], [-2.034, 0.519, -1.851], [0.536, -0.379, 1.525], [1.129, 0.665, 0.23], [0.271, 2.886, 2.734]]}

57.6 kcal/mol higher:
{"atoms": ["C", "S", "O", "C", "C", "O", "C", "C", "O", "O", "H", "H", "H", "H", "H", "H", "H", "H"],
 "positions": [[1.121, -1.705, -1.343], [-0.489, -1.937, -0.585], [-0.251, -2.641, 0.695], [-0.825, -0.186, -0.125], [-1.049, 0.629, -1.373], [0.054, 1.553, -1.998], [0.241, 0.37, 0.788], [-0.268, 1.589, 1.508], [-1.37, 2.058, 1.387], [0.668, 2.111, 2.317], [1.829, -1.397, -0.578], [1.061, -0.97, -2.144], [1.407, -2.675, -1.741], [-1.776, -0.276, 0.405], [-2.034, 0.519, -1.851], [0.536, -0.379, 1.525], [1.129, 0.665, 0.23], [0.271, 2.886, 2.734]]}

C#CCCC(=O)O[C@@H](C#C)C=C

124.6 kcal/mol higher:
{"atoms": ["C", "C", "C", "C", "C", "O", "O", "C", "C", "C", "C", "C", "H", "H", "H", "H", "H", "H", "H", "H", "H", "H"],
 "positions": [[-1.093, 1.97, -4.709], [-0.626, 1.163, -3.676], [0.053, 0.385, -2.912], [-0.323, 0.859, -1.411], [0.361, 0.003, -0.436], [1.075, -1.042, -0.589], [0.009, 0.513, 0.695], [0.646, -0.394, 1.859], [0.792, 0.478, 3.024], [1.12, 1.208, 4.144], [-0.424, -1.412, 2.408], [-0.254, -2.694, 2.174], [-1.538, 2.581, -5.458], [1.046, 0.445, -2.924], [-0.302, -0.697, -2.957], [-1.322, 0.865, -1.195], [0.05, 1.949, -1.325], [1.521, -0.8, 1.594], [1.261, 1.958, 4.709], [-1.264, -1.068, 2.756], [0.669, -3.07, 1.718], [-1.034, -3.375, 2.372]]}

Relaxed:
{"atoms": ["C", "C", "C", "C", "C", "O", "O", "C", "C", "C", "C", "C", "H", "H", "H", "H", "H", "H", "H", "H", "H", "H"],
 "positions": [[-1.12, 1.942, -4.661], [-0.596, 1.225, -3.844], [0.024, 0.377, -2.83], [-0.313, 0.856, -1.422], [0.312, -0.023, -0.374], [0.942, -1.025, -0.59], [0.07, 0.468, 0.858], [0.57, -0.34, 1.951], [0.856, 0.572, 3.055], [1.084, 1.292, 3.992], [-0.455, -1.37, 2.322], [-0.263, -2.671, 2.12], [-1.575, 2.564, -5.388], [1.105, 0.369, -2.967], [-0.309, -0.653, -2.956], [-1.392, 0.862, -1.261], [0.026, 1.88, -1.262], [1.484, -0.834, 1.621], [1.291, 1.933, 4.812], [-1.372, -0.993, 2.759], [0.651, -3.035, 1.673], [-1.015, -3.396, 2.392]]}

COC/N=C(/Cc1ccc([N+](=O)[O-])cc1)OC

133.1 kcal/mol higher:
{"atoms": ["C", "O", "C", "N", "C", "C", "C", "C", "C", "C", "N", "O", "O", "C", "C", "O", "C", "H", "H", "H", "H", "H", "H", "H", "H", "H", "H", "H", "H", "H", "H"],
 "positions": [[-3.35, -0.489, -3.506], [-2.366, -1.33, -3.191], [-2.205, -1.558, -1.752], [-1.649, -0.216, -1.291], [-1.368, -0.135, 0.027], [-0.613, 0.876, 0.691], [0.687, 0.936, 0.61], [1.448, 0.453, -0.343], [2.726, 0.374, -0.178], [3.379, 0.972, 0.983], [4.955, 0.824, 1.059], [5.481, 0.439, 0.043], [5.439, 1.19, 2.12], [2.709, 1.344, 2.006], [1.303, 1.396, 1.888], [-1.485, -1.321, 0.697], [-1.333, -1.397, 2.118], [-3.127, 0.59, -3.22], [-4.401, -0.879, -3.093], [-3.45, -0.539, -4.573], [-1.427, -2.404, -1.604], [-3.178, -1.707, -1.285], [-1.126, 1.395, 1.453], [-1.267, 1.813, -0.068], [1.031, 0.139, -1.217], [3.366, 0.118, -1.046], [3.238, 1.534, 2.788], [0.618, 1.841, 2.724], [-1.321, -2.328, 2.493], [-1.781, -0.624, 2.686], [-0.303, -1.013, 2.283]]}

Relaxed:
{"atoms": ["C", "O", "C", "N", "C", "C", "C", "C", "C", "C", "N", "O", "O", "C", "C", "O", "C", "H", "H", "H", "H", "H", "H", "H", "H", "H", "H", "H", "H", "H", "H"],
 "positions": [[-3.429, -0.501, -3.543], [-2.396, -1.393, -3.184], [-2.237, -1.486, -1.799], [-1.75, -0.235, -1.252], [-1.422, -0.221, -0.029], [-0.832, 1.021, 0.579], [0.672, 0.941, 0.713], [1.444, 0.442, -0.338], [2.826, 0.389, -0.238], [3.425, 0.842, 0.929], [4.887, 0.787, 1.044], [5.513, 0.342, 0.094], [5.388, 1.187, 2.085], [2.69, 1.345, 1.989], [1.307, 1.39, 1.871], [-1.538, -1.349, 0.722], [-1.224, -1.306, 2.11], [-3.216, 0.51, -3.195], [-4.386, -0.829, -3.124], [-3.493, -0.507, -4.628], [-1.524, -2.291, -1.626], [-3.188, -1.752, -1.32], [-1.275, 1.236, 1.552], [-1.093, 1.835, -0.094], [0.954, 0.098, -1.239], [3.439, 0.007, -1.038], [3.197, 1.687, 2.877], [0.716, 1.777, 2.689], [-1.359, -2.32, 2.47], [-1.903, -0.645, 2.647], [-0.194, -0.997, 2.276]]}